# Computed deprotonation enthalpies (gas phase, 298.15 K, from a machine-learned potential, ±0.4 kcal/mol)

## C=Cc1ncn[nH]1

ion formed: atom | deprotonation enthalpy (kcal/mol)
C=Cc1ncn[n-]1: N | 340.4

## O=S(=O)(CS)NCC1CC1

O=S(=O)(C[S-])NCC1CC1: S | 331.2
O=S(=O)(CS)[N-]CC1CC1: N | 342.2
O=S(=O)([CH-]S)NCC1CC1: C | 356.3

## O=P(O)(O)CCF

O=P([O-])(O)CCF: O | 326.2